Calculated geometry and vibrations (isolated molecules, Å, at the energy minimum)

**C#C[C@]1(OC(F)(F)F)CS[C@@H](CNC(C)=O)[C@H]2C[C@H](SC)O[C@]21F, C14H17F4NO3S2**

Frequencies (harmonic, cm-1): 19, 25, 30, 38, 41, 57, 61, 71, 82, 88, 111, 120, 136, 145, 162, 171, 200, 205, 226, 253, 270, 303, 309, 316, 357, 371, 396, 411, 413, 432, 439, 460, 470, 520, 541, 558, 585, 602, 617, 633, 650, 660, 676, 681, 689, 717, 731, 744, 751, 771, 790, 825, 864, 921, 934, 974, 977, 982, 992, 1006, 1023, 1037, 1058, 1061, 1093, 1115, 1125, 1132, 1142, 1154, 1163, 1208, 1213, 1220, 1244, 1257, 1268, 1279, 1286, 1298, 1302, 1321, 1338, 1344, 1351, 1361, 1371, 1398, 1405, 1412, 1464, 1473, 1474, 1480, 1493, 1495, 1503, 1553, 1747, 2180, 3032, 3050, 3055, 3059, 3063, 3073, 3078, 3094, 3114, 3135, 3142, 3142, 3152, 3152, 3158, 3460, 3660
Zero-point energy: 802 kJ/mol
Entropy at 298.15 K (vibrations below 60 cm^-1 counted as 60): 710.3 J/(mol K)
Rotational constants (GHz): 0.258, 0.158, 0.120

41
C14H17F4NO3S2
C 3.4620 2.8007 -0.7893
C 2.4106 2.2165 -0.7591
C 1.1139 1.5514 -0.6493
O 0.3834 1.5351 -1.8911
C 0.4056 2.5918 -2.7203
F 1.5221 2.6638 -3.4388
F -0.6077 2.4501 -3.5624
F 0.2648 3.7601 -2.0887
C 0.2760 2.2168 0.4500
S -1.3765 1.5184 0.5624
C -0.8544 -0.1461 1.0471
C -2.0881 -1.0228 1.2462
N -2.9412 -0.5705 2.3205
C -2.5747 -0.7667 3.6172
C -3.4730 -0.1462 4.6561
O -1.5831 -1.4113 3.9112
C 0.1083 -0.7865 0.0571
C -0.4135 -1.2488 -1.2977
C 0.8976 -1.4539 -2.0616
S 1.4045 -3.1804 -1.9401
C 2.9988 -3.0475 -2.7652
O 1.8651 -0.5814 -1.4556
C 1.3316 0.0384 -0.3390
F 2.2476 0.0016 0.6800
H 4.3969 3.3026 -0.8342
H 0.8006 2.0972 1.3981
H 0.1736 3.2781 0.2430
H -0.3471 -0.0619 2.0104
H -1.7525 -2.0321 1.4858
H -2.6780 -1.0606 0.3307
H -3.6779 0.0803 2.1204
H -3.7424 -0.9100 5.3806
H -4.3759 0.2891 4.2340
H -2.9132 0.6270 5.1782
H 0.5452 -1.6547 0.5611
H -1.0187 -0.4792 -1.7727
H -0.9861 -2.1719 -1.2344
H 0.8410 -1.1708 -3.1104
H 3.6415 -2.3572 -2.2266
H 3.4427 -4.0394 -2.7592
H 2.8707 -2.7190 -3.7945

**C#C[C@]1(OC(F)(F)F)CS[C@@H](CNC(C)=O)[C@H]2C[C@@H](SC)O[C@@]21F, C14H17F4NO3S2**

Frequencies (harmonic, cm-1): 27, 33, 35, 44, 46, 61, 68, 71, 80, 100, 110, 122, 125, 163, 164, 176, 210, 212, 224, 240, 268, 291, 303, 313, 330, 363, 395, 416, 424, 438, 450, 455, 472, 490, 538, 544, 598, 610, 619, 629, 651, 662, 671, 683, 692, 714, 726, 741, 764, 802, 814, 840, 868, 888, 934, 958, 970, 981, 987, 1001, 1011, 1028, 1035, 1061, 1086, 1109, 1115, 1131, 1136, 1157, 1192, 1197, 1205, 1217, 1252, 1262, 1276, 1281, 1298, 1299, 1309, 1326, 1340, 1344, 1355, 1362, 1380, 1403, 1409, 1417, 1467, 1476, 1477, 1480, 1494, 1494, 1495, 1552, 1738, 2183, 3049, 3058, 3062, 3072, 3073, 3081, 3088, 3089, 3141, 3143, 3145, 3150, 3150, 3152, 3156, 3460, 3661
Zero-point energy: 803 kJ/mol
Entropy at 298.15 K (vibrations below 60 cm^-1 counted as 60): 709.3 J/(mol K)
Rotational constants (GHz): 0.244, 0.160, 0.113

41
C14H17F4NO3S2
C 2.6495 2.2262 -1.8662
C 2.2142 1.7370 -0.8568
C 1.6847 1.1349 0.3685
O 1.9376 1.9939 1.4991
C 3.1570 2.0269 2.0594
F 3.2298 3.1153 2.8030
F 4.1503 2.0514 1.1694
F 3.3838 0.9744 2.8569
C 2.2104 -0.2944 0.5927
S 1.7717 -1.4405 -0.7338
C -0.0423 -1.2789 -0.7309
C -0.6951 -2.0803 0.3975
N -0.5258 -3.5015 0.1944
C -1.2697 -4.1530 -0.7381
C -0.9477 -5.6112 -0.9417
O -2.1509 -3.5868 -1.3653
C -0.3883 0.2009 -0.8219
C -1.8506 0.6447 -0.8150
C -1.7137 2.1346 -0.4889
S -3.0520 2.6838 0.5629
C -2.6230 4.4303 0.6607
O -0.4194 2.2965 0.1459
C 0.1519 1.0641 0.3051
F -0.2611 0.5226 1.5209
H 3.0418 2.6599 -2.7528
H 1.8443 -0.6470 1.5536
H 3.2977 -0.2919 0.6105
H -0.3461 -1.7515 -1.6667
H -0.2848 -1.8140 1.3667
H -1.7646 -1.8777 0.4120
H 0.2873 -3.9527 0.5711
H -1.8634 -6.1851 -0.8261
H -0.1971 -5.9828 -0.2480
H -0.5947 -5.7490 -1.9615
H 0.0794 0.5812 -1.7323
H -2.4161 0.1405 -0.0329
H -2.3476 0.4814 -1.7671
H -1.6827 2.7558 -1.3835
H -2.6662 4.8948 -0.3222
H -1.6323 4.5460 1.0914
H -3.3563 4.9011 1.3101